Calculated effects of one substituent (isolated molecules, 298.15 K, machine-learned potential, ±0.02 eV)

**Bond dissociation enthalpy**

substituent	molecule	product	bond dissociation enthalpy (eV)
trimethylsilyl	C[Si](C)(C)C[SiH2]c1ccc(F)cc1	[CH2][Si](C)(C)C + Fc1ccc([SiH2])cc1	3.881
4-nitrophenyl	O=[N+]([O-])c1ccc(C[SiH2]c2ccc(F)cc2)cc1	[CH2]c1ccc([N+](=O)[O-])cc1 + Fc1ccc([SiH2])cc1	3.304
mercapto	Fc1ccc([SiH2]CS)cc1	Fc1ccc([SiH2])cc1 + [CH2]S	3.498
H	C[SiH2]c1ccc(F)cc1	[CH3] + Fc1ccc([SiH2])cc1	3.838
propargyl	C#CCC[SiH2]c1ccc(F)cc1	C#CC[CH2] + Fc1ccc([SiH2])cc1	3.766

substituent	molecule	product	bond dissociation enthalpy (eV)
aminomethyl	NCCNC(=O)C(N)C(F)(F)F	NCCNC(=O)[CH]C(F)(F)F + [NH2]	3.755
hydroxy	NC(C(=O)NCO)C(F)(F)F	[NH2] + O=C([CH]C(F)(F)F)NCO	3.735
carboxy	NC(C(=O)NCC(=O)O)C(F)(F)F	[NH2] + O=C(O)CNC(=O)[CH]C(F)(F)F	3.775
methylsulfonyl	CS(=O)(=O)CNC(=O)C(N)C(F)(F)F	CS(=O)(=O)CNC(=O)[CH]C(F)(F)F + [NH2]	3.801
carbamoyl	NC(=O)CNC(=O)C(N)C(F)(F)F	NC(=O)CNC(=O)[CH]C(F)(F)F + [NH2]	3.769

**Deprotonation enthalpy**

substituent	molecule	product	deprotonation enthalpy (eV)
fluoro	FC1CCNCC1	FC1CC[N-]CC1	16.669
carbamoyl	NC(=O)C1CCNCC1	NC(=O)C1CC[N-]CC1	16.672
aminomethyl	NCC1CCNCC1	NCC1CC[N-]CC1	16.819
H	C1CCNCC1	C1CC[N-]CC1	16.979
isopropyl	CC(C)C1CCNCC1	CC(C)C1CC[N-]CC1	16.914